Calculated geometry and vibrations (gas phase, Å, at the energy minimum):

CS[C@@H]1CO[C@@H]([N+](=O)[O-])C1, C5H9NO3S:

19
CS[C@@H]1CO[C@@H]([N+](=O)[O-])C1 C5H9NO3S
H -0.963 0.007 -1.321
H -0.595 3.932 0.304
H -0.618 0.203 1.081
O 1.373 -1.746 0.131
C -0.761 2.861 0.225
O -1.059 -2.453 0.921
H 0.765 0.272 -1.628
H -1.530 2.568 0.938
S 0.802 2.057 0.615
H 2.373 -0.133 0.904
C 0.041 -0.169 -0.944
H 1.213 -0.907 2.011
O -1.694 -2.701 -1.143
C 0.363 -1.645 -0.789
H 0.610 -2.178 -1.701
H -1.082 2.628 -0.787
C 0.280 0.340 0.479
N -0.905 -2.347 -0.282
C 1.387 -0.589 0.987

Harmonic vibrations (cm^-1): 47, 53, 80, 109, 163, 184, 240, 307, 319, 376, 443, 530, 645, 703, 741, 795, 854, 868, 933, 970, 972, 975, 979, 1000, 1073, 1116, 1177, 1202, 1237, 1276, 1310, 1314, 1342, 1348, 1362, 1401, 1413, 1478, 1491, 1493, 1522, 1620, 3046, 3063, 3074, 3080, 3133, 3135, 3145, 3150, 3154
Zero-point energy: 391.5 kJ/mol
Entropy at 298.15 K (vibrations below 60 cm^-1 counted as 60): 426.1 J/(mol K)
Rotational constants (GHz): 2.238, 0.692, 0.615

NC[C@@](N)(O)CC(N)=O, C4H11N3O2:

20
NC[C@@](N)(O)CC(N)=O C4H11N3O2
C -1.225 -1.332 0.302
H 2.368 1.288 0.821
C 0.666 0.239 0.634
O -1.784 -1.403 1.388
N 2.080 0.406 0.412
C -0.065 1.304 -0.182
H -1.124 1.274 0.077
C 0.272 -1.176 0.197
H -0.316 1.814 -2.145
H 0.625 -1.356 -0.814
H -0.450 -0.062 2.202
O 0.362 0.428 2.007
H 0.736 -1.884 0.882
H 2.587 -0.318 0.908
H -1.424 -0.942 -1.673
N 0.083 1.050 -1.616
H -2.893 -1.282 -0.830
H 1.072 1.025 -1.835
H 0.321 2.276 0.143
N -1.891 -1.350 -0.878

Harmonic vibrations (cm^-1): 64, 110, 174, 187, 245, 307, 318, 345, 379, 422, 457, 489, 513, 531, 554, 572, 625, 726, 822, 888, 906, 918, 927, 1015, 1044, 1071, 1096, 1127, 1168, 1224, 1232, 1286, 1310, 1356, 1412, 1433, 1459, 1488, 1520, 1640, 1646, 1669, 1747, 3008, 3079, 3085, 3153, 3492, 3494, 3552, 3574, 3581, 3689, 3690
Zero-point energy: 453.5 kJ/mol
Entropy at 298.15 K (vibrations below 60 cm^-1 counted as 60): 398.1 J/(mol K)
Rotational constants (GHz): 2.180, 1.429, 1.079

N[C@@H](CO)CO[C@@H](N)c1nnc(F)s1, C6H11FN4O2S:

25
N[C@@H](CO)CO[C@@H](N)c1nnc(F)s1 C6H11FN4O2S
N -0.023 -1.316 1.371
H -1.781 1.794 -0.082
N -1.175 1.093 -2.542
H -0.315 0.591 2.096
H -0.169 1.023 -2.449
H 0.772 -1.844 1.031
H -1.481 -1.953 0.082
C 0.261 0.101 1.303
N 3.812 0.172 2.215
C -1.814 0.232 -1.552
H -1.775 -1.596 -2.674
C 3.868 1.307 1.617
H -1.407 0.786 -3.478
H -2.027 0.154 0.575
H -2.897 0.320 -1.670
H -0.164 -1.598 2.332
O -0.078 0.651 0.059
C 1.720 0.423 1.491
N 2.539 -0.345 2.139
F 4.977 2.006 1.542
C -1.492 0.746 -0.167
H -0.336 -1.316 -1.693
O -2.009 -2.069 -0.720
C -1.428 -1.240 -1.704
S 2.420 1.879 0.878

Harmonic vibrations (cm^-1): 28, 30, 66, 85, 127, 136, 172, 224, 243, 261, 281, 288, 313, 362, 384, 402, 439, 493, 541, 584, 591, 606, 651, 682, 723, 775, 802, 852, 892, 909, 950, 979, 1003, 1058, 1094, 1113, 1130, 1158, 1168, 1200, 1225, 1245, 1256, 1292, 1310, 1347, 1358, 1406, 1411, 1434, 1439, 1467, 1502, 1505, 1527, 1558, 1657, 1668, 3010, 3013, 3048, 3058, 3085, 3113, 3493, 3502, 3580, 3588, 3667
Zero-point energy: 511.7 kJ/mol
Entropy at 298.15 K (vibrations below 60 cm^-1 counted as 60): 497.6 J/(mol K)
Rotational constants (GHz): 1.305, 0.303, 0.266